Bond lengths and angles, computed (isolated molecules, atoms numbered as in the SMILES, hydrogens last):

FC(F)(F)O[C@H]1CCSC[C@@H]2CCOC[C@@H]21:

| bond | length (Å) |
| --- | --- |
| F1-C2 | 1.342 |
| C2-F3 | 1.342 |
| C2-F4 | 1.322 |
| C2-O5 | 1.333 |
| O5-C6 | 1.458 |
| C6-C7 | 1.522 |
| C7-C8 | 1.543 |
| C8-S9 | 1.808 |
| S9-C10 | 1.816 |
| C10-C11 | 1.530 |
| C11-C12 | 1.536 |
| C12-C13 | 1.520 |
| C13-O14 | 1.415 |
| O14-C15 | 1.414 |
| C15-C16 | 1.524 |
| C16-C6 | 1.523 |
| C16-C11 | 1.536 |

| angle | value (degrees) |
| --- | --- |
| F1-C2-F3 | 106.1 |
| F1-C2-F4 | 108.0 |
| F1-C2-O5 | 112.7 |
| F3-C2-F4 | 108.1 |
| F3-C2-O5 | 113.1 |
| F4-C2-O5 | 108.6 |
| C2-O5-C6 | 115.7 |
| O5-C6-C7 | 107.5 |
| O5-C6-C16 | 105.2 |
| C7-C6-C16 | 115.2 |
| C6-C7-C8 | 114.9 |
| C7-C8-S9 | 115.6 |
| C8-S9-C10 | 100.4 |
| S9-C10-C11 | 116.3 |

FC(F)(F)O[C@H]1CCc2nccnc21:

| bond | length (Å) |
| --- | --- |
| F1-C2 | 1.320 |
| C2-F3 | 1.336 |
| C2-F4 | 1.342 |
| C2-O5 | 1.337 |
| O5-C6 | 1.451 |
| C6-C7 | 1.534 |
| C7-C8 | 1.542 |
| C8-C9 | 1.500 |
| C9:N10 | 1.329 |
| N10:C11 | 1.337 |
| C11:C12 | 1.394 |
| C12:N13 | 1.337 |
| N13:C14 | 1.326 |
| C14-C6 | 1.500 |
| C14:C9 | 1.393 |

| angle | value (degrees) |
| --- | --- |
| F1-C2-F3 | 108.4 |
| F1-C2-F4 | 108.3 |
| F1-C2-O5 | 108.4 |
| F3-C2-F4 | 106.2 |
| F3-C2-O5 | 112.7 |
| F4-C2-O5 | 112.7 |
| C2-O5-C6 | 115.3 |
| O5-C6-C7 | 110.9 |
| O5-C6-C14 | 106.3 |
| C7-C6-C14 | 102.8 |
| C6-C7-C8 | 106.0 |
| C7-C8-C9 | 102.6 |
| C8-C9-N10 | 126.5 |
| C8-C9-C14 | 111.1 |